## Enthalpies of homolysis (calculated, gas phase, 298.15 K, from a machine-learned potential, ±1.8 kJ/mol)

### FCC=NCCl

bond	radicals formed	enthalpy of homolysis (kJ/mol)
C-F	fluorine atom, [F] + [CH2]C=NCCl	401.6
C-C	[CH2]F + [CH]=NCCl	380.1
C-N	[N]=CCF + [CH2]Cl	306.2
C-Cl	[CH2]N=CCF + chlorine atom, [Cl]	295.9
C-H	F[CH]C=NCCl + hydrogen atom, [H]	351.7
C-H	FC[C]=NCCl + hydrogen atom, [H]	413.7
C-H	FCC=N[CH]Cl + hydrogen atom, [H]	353.5

### ON1CCCO1

bond	radicals formed	enthalpy of homolysis (kJ/mol)
N-O	hydroxyl radical, [OH] + C1C[N]OC1	228.7
O-H	[O]N1CCCO1 + hydrogen atom, [H]	325.3
C-H	ON1[CH]CCO1 + hydrogen atom, [H]	410.6
C-H	ON1C[CH]CO1 + hydrogen atom, [H]	416.4
C-H	ON1CC[CH]O1 + hydrogen atom, [H]	401.6

### O=COCCC1CO1

bond	radicals formed	enthalpy of homolysis (kJ/mol)
C-O	formyl radical, [CH]=O + [O]CCC1CO1	417.8
C-O	[O]C=O + [CH2]CC1CO1	385.8
C-C	[CH2]OC=O + [CH2]C1CO1	366.5
C-C	[CH2]COC=O + [CH]1CO1	406.0
C-H	O=[C]OCCC1CO1 + hydrogen atom, [H]	414.0
C-H	O=CO[CH]CC1CO1 + hydrogen atom, [H]	413.7
C-H	O=COC[CH]C1CO1 + hydrogen atom, [H]	407.4
C-H	O=COCC[C]1CO1 + hydrogen atom, [H]	431.7
C-H	O=COCCC1[CH]O1 + hydrogen atom, [H]	434.0

### 2-fluorothiophene, Fc1cccs1

bond	radicals formed	enthalpy of homolysis (kJ/mol)
C-F	fluorine atom, [F] + [c]1cccs1	519.1
C-H	Fc1[c]ccs1 + hydrogen atom, [H]	492.8
C-H	Fc1c[c]cs1 + hydrogen atom, [H]	482.9
C-H	Fc1cc[c]s1 + hydrogen atom, [H]	493.6